# Deprotonation enthalpies of CC(CO)P(=O)(O)O (computed, gas phase, 298.15 K, ±0.5 kcal/mol)

ion formed,atom,deprotonation enthalpy (kcal/mol)
CC(CO)P(=O)([O-])O,O,324.0